Tautomeric equilibria (computed, gas phase, 298.15 K, machine-learned potential, ±2 kJ/mol):

| tautomer A | tautomer B | ΔH (A to B) (kJ/mol) | ΔG (A to B) (kJ/mol) | B at equilibrium (%) |
| --- | --- | --- | --- | --- |
| CC(C)(C)N1CCC(Cl)CC1=O | CC(C)(C)N1CCC(Cl)C=C1O | 90 | 89 | <1 |
| CC(C)(C)N1CCC(S)CC1=O | CC(C)(C)N1CCC(S)C=C1O | 93 | 94 | <1 |
| CC(C)(C)N1CCC(c2ccccc2)CC1=O | CC(C)(C)N1CCC(c2ccccc2)C=C1O | 99 | 99 | <1 |
| CC(C)C1CCN(C#N)C(=O)C1 | CC(C)C1C=C(O)N(C#N)CC1 | 80 | 79 | <1 |
| CC(C)C1CCN(C(=O)O)C(=O)C1 | CC(C)C1C=C(O)N(C(=O)O)CC1 | 79 | 78 | <1 |
| CC(C)C1CCN(C(C)C)C(=O)C1 | CC(C)C1C=C(O)N(C(C)C)CC1 | 103 | 103 | <1 |